**Heats of reaction, calculated (gas phase, 298.15 K, ±0.7 kcal/mol)**

reaction: ΔH (kcal/mol), Gibbs energy of reaction (kcal/mol)
C=CCC(N)C(=O)NCN(C)C + O -> C=CCC(N)C(=O)O + CN(C)CN: 8.7, 6.8
N#Cc1cccc(OCCO)c1 -> C=COc1cccc(C#N)c1 + O: 8.7, -2.6
C=CCC=Cc1cccc(NC(C)=O)c1 + ClCl -> C=CCC=Cc1cc(NC(C)=O)ccc1Cl + Cl: -28.6, -27.8
COc1coc(S(N)(=O)=O)c1 + ClCl -> NS(=O)(=O)c1cc(OCCl)co1 + Cl: -29.6, -28.7